Electron affinities of radicals, calculated (isolated molecules, 298.15 K, ±2 kJ/mol)

radical,anion,electron affinity (kJ/mol)
[NH]Cc1ccc(C(F)(F)F)s1,[NH-]Cc1ccc(C(F)(F)F)s1,138.1
COCCSCCC[O],COCCSCCC[O-],232.7
CN(C)c1cc(C([NH])=O)ccn1,CN(C)c1cc(C([NH-])=O)ccn1,310.3
[S]c1cccc2ccc(C3CC3)cc12,[S-]c1cccc2ccc(C3CC3)cc12,235.5